# Computed conformers (isolated molecules, atoms numbered as in the SMILES, hydrogens last, from a machine-learned potential, ±0.4 kJ/mol)

## C=CCCC=C=COc1ccccc1

conformer: shape, energy above the lowest (kJ/mol)
- 1: C1-C2-C3-C4 118°; C2-C3-C4-C5 69°; C3-C4-C5-C6 6°; C6-C7-O8-C9 135°; C7-O8-C9-C10 -23°, 0.0
- 2: C1-C2-C3-C4 118°; C2-C3-C4-C5 178°; C3-C4-C5-C6 0°; C6-C7-O8-C9 143°; C7-O8-C9-C10 -23°, 0.7
- 3: C1-C2-C3-C4 -117°; C2-C3-C4-C5 178°; C3-C4-C5-C6 116°; C6-C7-O8-C9 -143°; C7-O8-C9-C10 -158°, 2.7
- 4: C1-C2-C3-C4 119°; C2-C3-C4-C5 -64°; C3-C4-C5-C6 -119°; C6-C7-O8-C9 141°; C7-O8-C9-C10 160°, 2.7
- 5: C1-C2-C3-C4 -117°; C2-C3-C4-C5 179°; C3-C4-C5-C6 117°; C6-C7-O8-C9 145°; C7-O8-C9-C10 157°, 3.0

## C#CCOC(=O)C=C

- 1: C2-C3-O4-C5 180°; C3-O4-C5-O6 0°; O4-C5-C7-C8 -180°, 0.0
- 2: C2-C3-O4-C5 82°; C3-O4-C5-O6 2°; O4-C5-C7-C8 -180°, 0.9
- 3: C2-C3-O4-C5 179°; C3-O4-C5-O6 0°; O4-C5-C7-C8 1°, 1.7
- 4: C2-C3-O4-C5 81°; C3-O4-C5-O6 4°; O4-C5-C7-C8 4°, 3.0

## CC(C)c1ncc(C=O)c(/C=N/O)c1S

- 1: C1-C2-C4-N5 -34°; C6-C7-C8-O9 -176°; C7-C10-C11-N12 -174°; C11-N12-O13-H26 -180°; C10-C14-S15-H27 -3°, 0.0
- 2: C1-C2-C4-N5 -85°; C6-C7-C8-O9 20°; C7-C10-C11-N12 42°; C11-N12-O13-H26 -178°; C10-C14-S15-H27 34°, 5.4
- 3: C1-C2-C4-N5 -36°; C6-C7-C8-O9 22°; C7-C10-C11-N12 38°; C11-N12-O13-H26 -177°; C10-C14-S15-H27 -140°, 6.2

## CC(C)c1ncc(C=O)c(/C=N\O)c1S

- 1: C1-C2-C4-N5 88°; C6-C7-C8-O9 176°; C7-C10-C11-N12 -110°; C11-N12-O13-H26 179°; C10-C14-S15-H27 -6°, 0.0
- 2: C1-C2-C4-N5 -36°; C6-C7-C8-O9 -176°; C7-C10-C11-N12 112°; C11-N12-O13-H26 -178°; C10-C14-S15-H27 6°, 0.2
- 3: C1-C2-C4-N5 79°; C6-C7-C8-O9 10°; C7-C10-C11-N12 62°; C11-N12-O13-H26 180°; C10-C14-S15-H27 27°, 0.9
- 4: C1-C2-C4-N5 37°; C6-C7-C8-O9 10°; C7-C10-C11-N12 59°; C11-N12-O13-H26 179°; C10-C14-S15-H27 -140°, 5.7

## Cc1ccc(C/C(O)=C/c2ccncc2)cc1

- 1: C4-C5-C6-C7 -66°; C5-C6-C7-O8 -51°; C6-C7-O8-H25 15°; C7-C9-C10-C11 177°, 0.0
- 2: C4-C5-C6-C7 67°; C5-C6-C7-O8 51°; C6-C7-O8-H25 -16°; C7-C9-C10-C11 -179°, 0.0
- 3: C4-C5-C6-C7 111°; C5-C6-C7-O8 -51°; C6-C7-O8-H25 16°; C7-C9-C10-C11 -4°, 0.1
- 4: C4-C5-C6-C7 -91°; C5-C6-C7-O8 -180°; C6-C7-O8-H25 -172°; C7-C9-C10-C11 38°, 1.5
- 5: C4-C5-C6-C7 -91°; C5-C6-C7-O8 71°; C6-C7-O8-H25 -169°; C7-C9-C10-C11 40°, 4.8

## C=CO[C@@H](/C=C/c1ccc(Cl)cc1)[S@@](C)=O

- 1: C1-C2-O3-C4 180°; C2-O3-C4-C5 162°; O3-C4-C5-C6 4°; C5-C6-C7-C8 -173°; O3-C4-S14-C15 -46°, 0.0
- 2: C1-C2-O3-C4 -180°; C2-O3-C4-C5 161°; O3-C4-C5-C6 1°; C5-C6-C7-C8 -17°; O3-C4-S14-C15 -47°, 0.0
- 3: C1-C2-O3-C4 -9°; C2-O3-C4-C5 86°; O3-C4-C5-C6 1°; C5-C6-C7-C8 -12°; O3-C4-S14-C15 68°, 0.4
- 4: C1-C2-O3-C4 -12°; C2-O3-C4-C5 88°; O3-C4-C5-C6 3°; C5-C6-C7-C8 -12°; O3-C4-S14-C15 -50°, 3.4